# Bond lengths and angles (computed, gas phase, atoms numbered as in the SMILES, hydrogens last)

## CP(C)[C@@H]1N[C@H]1[Si](C)(C)C

bond     length (Å)
C1-P2    1.837
P2-C3    1.837
P2-C4    1.816
C4-N5    1.470
N5-C6    1.488
C6-Si7   1.868
Si7-C8   1.866
Si7-C9   1.865
Si7-C10  1.869
C6-C4    1.494
C1-H11   1.089
C1-H12   1.091
C1-H13   1.090
C3-H14   1.090
C3-H15   1.091
C3-H16   1.089
C4-H17   1.087
N5-H18   1.017
C6-H19   1.089
C8-H20   1.091
C8-H21   1.090
C8-H22   1.091
C9-H23   1.091
C9-H24   1.091
C9-H25   1.091
C10-H26  1.091
C10-H27  1.091
C10-H28  1.091

angle       value (degrees)
C1-P2-C3    99.1
C1-P2-C4    99.8
C3-P2-C4    98.9
P2-C4-N5    118.5
P2-C4-C6    117.2
N5-C4-C6    60.3
C4-N5-C6    60.7
N5-C6-Si7   115.1
N5-C6-C4    59.1
Si7-C6-C4   121.6
C6-Si7-C8   108.6
C6-Si7-C9   108.4
C6-Si7-C10  108.5
C8-Si7-C9   110.4

## C#CCC[C@@H](Br)CC=O

bond    length (Å)
C1#C2   1.205
C2-C3   1.460
C3-C4   1.527
C4-C5   1.516
C5-Br6  1.962
C5-C7   1.515
C7-C8   1.506
C8=O9   1.207
C1-H10  1.061
C3-H11  1.092
C3-H12  1.090
C4-H13  1.091
C4-H14  1.091
C5-H15  1.087
C7-H16  1.093
C7-H17  1.093
C8-H18  1.104

angle      value (degrees)
C1-C2-C3   178.7
C2-C3-C4   111.8
C3-C4-C5   113.2
C4-C5-Br6  110.0
C4-C5-C7   113.0
Br6-C5-C7  108.0
C5-C7-C8   113.0
C7-C8-O9   124.4

## Br[C@@]12CCC[C@H]1CCS2

bond    length (Å)
Br1-C2  2.005
C2-C3   1.518
C3-C4   1.554
C4-C5   1.558
C5-C6   1.522
C6-C7   1.512
C7-C8   1.543
C8-S9   1.848
C6-C2   1.522
S9-C2   1.780
C3-H10  1.091
C3-H11  1.086
C4-H12  1.088
C4-H13  1.088
C5-H14  1.088
C5-H15  1.088
C6-H16  1.098
C7-H17  1.089
C7-H18  1.089
C8-H19  1.088
C8-H20  1.087

angle      value (degrees)
Br1-C2-C3  106.4
Br1-C2-C6  109.7
Br1-C2-S9  110.0
C3-C2-C6   102.2
C3-C2-S9   122.9
C6-C2-S9   104.9
C2-C3-C4   102.9
C3-C4-C5   106.9
C4-C5-C6   103.0
C5-C6-C7   126.2
C5-C6-C2   103.8
C7-C6-C2   106.6
C6-C7-C8   105.0
C7-C8-S9   108.4

## CC(=O)Nc1ccc(C(N)=O)c(NC(=O)c2ccccc2)c1

bond     length (Å)
C1-C2    1.510
C2=O3    1.214
C2-N4    1.374
N4-C5    1.400
C5:C6    1.395
C6:C7    1.385
C7:C8    1.395
C8-C9    1.486
C9-N10   1.359
C9=O11   1.230
C8:C12   1.416
C12-N13  1.392
N13-C14  1.367
C14=O15  1.221
C14-C16  1.499
C16:C17  1.395
C17:C18  1.388
C18:C19  1.392
C19:C20  1.390
C20:C21  1.390
C12:C22  1.392
C22:C5   1.394
C21:C16  1.396
C1-H23   1.085
C1-H24   1.088
C1-H25   1.089
N4-H26   1.005
C6-H27   1.075
C7-H28   1.081
N10-H29  1.002
N10-H30  1.004
N13-H31  1.013
C17-H32  1.080
C18-H33  1.081
C19-H34  1.081
C20-H35  1.081
C21-H36  1.082
C22-H37  1.078

angle      value (degrees)
C1-C2-O3   122.2
C1-C2-N4   113.9
O3-C2-N4   123.9
C2-N4-C5   128.7
N4-C5-C6   123.4
N4-C5-C22  116.0
C6-C5-C22  120.6
C5-C6-C7   118.1
C6-C7-C8   123.0
C7-C8-C9   120.5
C7-C8-C12  118.2
C9-C8-C12  121.4
C8-C9-N10  116.7
C8-C9-O11  123.4

## OC[C@@H]1CCCc2ccccc21

bond     length (Å)
O1-C2    1.416
C2-C3    1.529
C3-C4    1.526
C4-C5    1.519
C5-C6    1.520
C6-C7    1.509
C7:C8    1.397
C8:C9    1.386
C9:C10   1.391
C10:C11  1.387
C11:C12  1.400
C12-C3   1.521
C12:C7   1.401
O1-H13   0.961
C2-H14   1.090
C2-H15   1.093
C3-H16   1.097
C4-H17   1.091
C4-H18   1.093
C5-H19   1.094
C5-H20   1.090
C6-H21   1.094
C6-H22   1.091
C8-H23   1.083
C9-H24   1.081
C10-H25  1.081
C11-H26  1.082

angle        value (degrees)
O1-C2-C3     112.7
C2-C3-C4     110.0
C2-C3-C12    111.4
C4-C3-C12    112.6
C3-C4-C5     111.7
C4-C5-C6     109.1
C5-C6-C7     112.0
C6-C7-C8     119.1
C6-C7-C12    121.6
C8-C7-C12    119.3
C7-C8-C9     121.6
C8-C9-C10    119.3
C9-C10-C11   119.6
C10-C11-C12  121.7

## C1C[C@@H]2CC[C@H]2CNO1

bond    length (Å)
C1-C2   1.524
C2-C3   1.512
C3-C4   1.545
C4-C5   1.548
C5-C6   1.543
C6-C7   1.515
C7-N8   1.467
N8-O9   1.439
O9-C1   1.427
C6-C3   1.539
C1-H10  1.090
C1-H11  1.091
C2-H12  1.093
C2-H13  1.094
C3-H14  1.093
C4-H15  1.091
C4-H16  1.088
C5-H17  1.090
C5-H18  1.088
C6-H19  1.091
C7-H20  1.093
C7-H21  1.094
N8-H22  1.014

angle     value (degrees)
C2-C1-O9  112.9
C1-C2-C3  111.4
C2-C3-C4  122.2
C2-C3-C6  115.6
C4-C3-C6  87.5
C3-C4-C5  87.7
C4-C5-C6  87.3
C5-C6-C7  123.6
C5-C6-C3  88.1
C7-C6-C3  117.0
C6-C7-N8  108.4
C7-N8-O9  108.7
N8-O9-C1  108.4